**Enthalpies of isomers of C10H15NO3 (computed, isolated molecules, 298.15 K, from a machine-learned potential, ±0.2 kcal/mol)**

isomer: enthalpy above the lowest of these (kcal/mol)
- CC(C)(C)[C@H]1C(=O)NC(=O)[C@@H]1[C@@H]1CO1: 0.0
- CC(C)(C)[C@H]1C(=O)NC(=O)[C@@H]1[C@H]1CO1: 0.1
- CC(C)(C)[C@H]1C(=O)NC(=O)[C@H]1[C@@H]1CO1: 4.0
- CC(C)(C)[C@H]1C(=O)NC(=O)[C@H]1[C@H]1CO1: 4.7